## Interaction energies, calculated (gas phase, molecules kept rigid in the shapes that they have in contact, zero with the same shapes far apart, from a machine-learned potential, ±0.1 kcal/mol)

### O=C(Br)CBr and CN(C)C, Br···N

distance (Å): energy (kcal/mol)
3.11: -5.7
3.31: -7.9
3.51: -8.4
3.71: -8.0
3.91: -7.3
4.21: -6.0
4.51: -4.7
5.01: -3.1
5.51: -2.0
6.51: -0.9
7.51: -0.4
9.51: -0.1

### c1cc[nH]c1 and FC(F)F, N···C

2.85: -2.6
3.05: -4.8
3.25: -5.2
3.45: -5.0
3.65: -4.4
3.95: -3.5
4.25: -2.7
4.75: -1.7
5.25: -1.2
6.25: -0.6
7.25: -0.3
9.25: -0.1

### COC(=O)[SiH2]C and CSC, Si···S

3.29: -3.0
3.49: -5.2
3.69: -5.8
3.89: -5.4
4.09: -4.8
4.39: -3.7
4.69: -2.7
5.19: -1.6
5.69: -0.9
6.69: -0.4
7.69: -0.2
9.69: -0.1

### CS[C@@H]1CCO1 and Cc1ccccc1, C···C

3.11: -2.4
3.31: -4.6
3.51: -5.2
3.71: -4.9
3.91: -4.3
4.21: -3.3
4.51: -2.5
5.01: -1.5
5.51: -0.9
6.51: -0.4
7.51: -0.2
9.51: -0.1

### c1ccncc1 and C1=CCC=C1, C···C

3.10: -1.7
3.30: -3.4
3.50: -3.8
3.70: -3.6
3.90: -3.1
4.20: -2.4
4.50: -1.7
5.00: -1.0
5.50: -0.6
6.50: -0.2
7.50: -0.1
9.50: 0.0

### C[C@@H](Cl)N(C)C and CS, Cl···S

3.41: -2.7
3.61: -4.1
3.81: -4.5
4.01: -4.2
4.21: -3.8
4.51: -3.0
4.81: -2.3
5.31: -1.4
5.81: -0.9
6.81: -0.4
7.81: -0.2
9.81: -0.1